**Computed bonds broken and formed (gas phase, 298.15 K, bond dissociation enthalpies in kJ/mol, ±2 kJ/mol)**

CCOC(=O)NCF + ammonia (N) → CCOC(=O)NCN + hydrogen fluoride (F); broken C-F in CCOC(=O)NCF 462.1, N-H in ammonia (N) 448.6; formed C-N in CCOC(=O)NCN 349.3, F-H in hydrogen fluoride (F) 570.3; ΔH 910.7 - 919.6 = -8.9 kJ/mol